# Geometry, computed (gas phase, Å, at the energy minimum)

## CN(/C=C/Cl)C[SiH3], C4H10ClNSi

Rotational constants (GHz): 5.694, 0.591, 0.552

17
CN(/C=C/Cl)C[SiH3] C4H10ClNSi
C -0.51 -0.71 1.17
N 0.06 0.22 0.21
C 1.24 0.83 0.59
C 1.81 0.75 1.80
Cl 3.22 1.69 2.17
C 0.02 -0.26 -1.18
Si -1.69 -0.12 -1.95
H -0.70 -0.19 2.11
H 0.16 -1.56 1.36
H -1.45 -1.09 0.79
H 1.70 1.44 -0.17
H 1.45 0.16 2.63
H 0.42 -1.28 -1.26
H 0.68 0.38 -1.77
H -2.70 -0.86 -1.17
H -1.64 -0.69 -3.31
H -2.08 1.30 -2.02

## CN(/C=C/F)CC(C)(C)C, C8H16FN

Rotational constants (GHz): 2.461, 0.627, 0.566

26
CN(/C=C/F)CC(C)(C)C C8H16FN
C 1.74 1.36 0.66
N 0.96 0.14 0.65
C 1.41 -0.87 1.50
C 2.39 -0.75 2.41
F 2.65 -1.80 3.22
C 0.44 -0.29 -0.64
C -1.06 -0.07 -0.82
C -1.83 -0.89 0.22
C -1.44 -0.54 -2.22
C -1.41 1.41 -0.66
H 1.74 1.79 1.66
H 2.78 1.19 0.35
H 1.28 2.07 -0.02
H 0.89 -1.81 1.43
H 3.00 0.11 2.62
H 0.66 -1.36 -0.78
H 0.98 0.24 -1.43
H -2.90 -0.75 0.11
H -1.61 -1.95 0.12
H -1.55 -0.58 1.23
H -0.90 0.03 -2.98
H -2.51 -0.41 -2.39
H -1.21 -1.60 -2.36
H -1.14 1.76 0.33
H -0.88 2.01 -1.40
H -2.48 1.56 -0.79

## CN(/C=C/F)CC(F)F, C5H8F3N

Rotational constants (GHz): 2.792, 0.783, 0.715

17
CN(/C=C/F)CC(F)F C5H8F3N
C 0.59 -0.25 -1.48
N 0.18 0.60 -0.38
C 1.02 0.63 0.73
C 2.19 -0.01 0.84
F 2.95 0.20 1.94
C -1.23 0.67 -0.09
C -1.80 -0.57 0.54
F -3.10 -0.35 0.88
F -1.79 -1.60 -0.35
H 1.57 0.08 -1.83
H -0.13 -0.15 -2.29
H 0.66 -1.31 -1.19
H 0.70 1.26 1.54
H 2.64 -0.67 0.12
H -1.41 1.50 0.59
H -1.78 0.87 -1.01
H -1.26 -0.90 1.44